## Geometry, computed (isolated molecules, Å, at the energy minimum)

23
C7H13OPS
C 3.18 -0.16 2.44
H 0.96 0.89 0.80
H 2.14 -1.97 2.15
S 0.88 -1.18 -0.43
H 3.17 -0.22 3.51
H -4.65 0.24 -0.81
P -2.31 -0.38 -0.64
H -3.66 1.67 -0.45
C -3.80 0.61 -0.23
H -4.04 0.49 0.82
O 3.29 0.01 -0.28
H 3.14 0.07 -1.22
C 2.59 -1.10 0.20
C 0.23 0.27 0.30
H -1.07 -0.17 -2.71
H -2.07 1.28 -2.45
C -2.04 0.19 -2.37
C 2.62 -1.11 1.70
H 3.66 0.69 1.98
C -1.06 0.62 0.21
H 3.02 -2.04 -0.18
H -1.36 1.55 0.68
H -2.81 -0.24 -3.01
SMILES: C=C[C@H](O)S/C=C\P(C)C

27
C11H13NOS
C 2.52 1.25 -0.80
H 1.41 4.44 -0.70
S -2.34 -1.20 2.05
H -0.35 -4.66 -0.30
H -1.39 -4.05 1.81
C -1.01 -0.57 1.10
H -3.64 -3.06 1.61
C 0.38 1.36 0.32
C 2.51 2.63 -1.02
H -1.48 1.43 1.45
C -2.83 -2.62 1.02
C -1.72 -3.61 0.88
C 1.48 0.63 -0.14
H -0.45 3.33 0.47
H -3.81 -1.44 -0.15
C -1.15 -3.94 -0.28
N 3.60 3.26 -1.63
O -3.28 -2.23 -0.26
H 1.53 -0.44 0.03
H 4.12 2.67 -2.25
C 0.38 2.74 0.11
H -1.49 -3.50 -1.20
C 1.43 3.37 -0.55
H 3.37 0.66 -1.14
H 3.37 4.14 -2.06
H -0.37 -1.31 0.64
C -0.77 0.74 1.00
SMILES: C=C[C@H](O)S/C=C/c1ccc(N)cc1

25
C11H12OS
H -4.62 1.95 1.56
C 1.42 -1.64 -0.40
C -2.80 1.18 2.26
H -1.14 1.06 3.58
C -3.57 2.13 1.75
C 0.94 -0.75 -1.37
S -0.33 0.13 1.62
H -3.17 3.11 1.52
H -0.59 0.60 -2.06
H 0.94 -1.71 0.56
H -0.00 2.71 2.32
C -0.18 0.17 -1.16
H -1.58 1.29 -0.07
C 1.56 -0.74 -2.62
C 2.50 -2.47 -0.68
C 2.64 -1.56 -2.90
H 3.11 -1.53 -3.87
H 3.96 -3.08 -2.13
O -0.96 2.67 2.28
H 2.85 -3.15 0.09
C 3.12 -2.43 -1.92
C -0.76 0.58 -0.02
C -1.34 1.35 2.54
H -3.20 0.20 2.49
H 1.20 -0.06 -3.39
SMILES: C=C[C@H](O)S/C=C\c1ccccc1

22
C9H10O2S
C -1.65 0.79 1.31
H 1.67 -0.37 -4.34
C 1.71 -0.96 -3.44
O -2.92 1.23 1.57
O 1.83 -2.50 -1.21
C -0.82 1.16 2.32
C 2.11 -0.42 -2.29
C -2.88 1.89 2.76
C -1.51 0.06 0.07
C 2.19 -1.16 -1.00
C -1.62 1.88 3.26
S 1.19 -0.35 0.30
H -3.81 2.30 3.10
H 2.39 0.63 -2.24
H 3.20 -1.07 -0.59
H 1.78 -2.92 -0.35
H -1.30 2.33 4.19
H -0.41 -0.97 -1.39
H 1.43 -2.00 -3.50
C -0.38 -0.45 -0.45
H 0.23 0.96 2.40
H -2.43 -0.07 -0.49
SMILES: C=C[C@H](O)S/C=C\c1ccco1